# Geometry and vibrations, computed (gas phase, Å, at the energy minimum)

## FC(F)(F)BCc1ccc(Cl)cc1, C8H7BClF3

Harmonic vibrations (cm^-1): 28, 38, 74, 100, 127, 167, 263, 289, 349, 365, 397, 403, 415, 506, 528, 531, 586, 639, 641, 721, 766, 794, 828, 842, 845, 890, 969, 987, 1016, 1035, 1077, 1113, 1121, 1126, 1140, 1152, 1170, 1201, 1217, 1313, 1338, 1368, 1438, 1482, 1523, 1613, 1636, 2680, 3102, 3173, 3186, 3202, 3216, 3218
Zero-point energy: 85.7 kcal/mol
Entropy at 298.15 K (vibrations below 60 cm^-1 counted as 60): 457.8 J/(mol K)
Rotational constants (GHz): 1.514, 0.336, 0.313

20
FC(F)(F)BCc1ccc(Cl)cc1
C 1.750 0.483 -0.475
H 1.756 1.349 -1.129
H -0.905 -3.349 -0.001
C -1.951 -0.296 -1.048
H 2.583 -0.179 -0.686
F 0.325 2.915 0.489
C -0.850 -2.306 -0.275
C 0.350 -1.614 -0.212
H -0.708 1.433 -1.246
H 1.244 -2.126 0.117
B 1.459 0.754 1.016
C -1.993 -1.638 -0.695
F 1.563 2.804 2.252
C 0.707 2.091 1.486
C -0.744 0.386 -0.980
C 0.428 -0.267 -0.583
F -0.387 1.864 2.230
H -2.853 0.206 -1.366
H 1.720 -0.020 1.875
Cl -3.495 -2.489 -0.770

## FC(F)(F)CBc1cccs1, C6H6BF3S

Harmonic vibrations (cm^-1): 14, 50, 75, 115, 153, 249, 279, 338, 408, 484, 520, 555, 572, 588, 637, 662, 686, 747, 772, 856, 867, 882, 926, 941, 980, 1065, 1085, 1092, 1096, 1151, 1218, 1261, 1291, 1304, 1360, 1396, 1440, 1449, 1543, 2638, 3044, 3095, 3212, 3228, 3249
Zero-point energy: 70.9 kcal/mol
Entropy at 298.15 K (vibrations below 60 cm^-1 counted as 60): 428.7 J/(mol K)
Rotational constants (GHz): 2.670, 0.394, 0.366

17
FC(F)(F)CBc1cccs1
B 0.255 -0.753 0.111
H 1.201 -1.473 0.050
H 2.486 0.666 -1.025
C 1.429 2.584 -1.297
F -0.625 -3.581 0.505
C 1.573 1.234 -0.918
H -0.220 4.042 -1.234
C 0.162 3.052 -1.046
H 2.211 3.187 -1.731
C -1.057 -2.619 1.332
C -1.126 -1.286 0.653
H -1.589 -0.583 1.347
H -1.819 -1.387 -0.187
S -0.832 1.858 -0.359
F -2.251 -3.017 1.797
F -0.222 -2.599 2.382
C 0.424 0.674 -0.381